## Computed reaction enthalpies from bond strengths (isolated molecules, 298.15 K, bond dissociation enthalpies in kJ/mol, machine-learned potential, ±2 kJ/mol)

CC(CBr)CN(C)C + Cl → CC(CCl)CN(C)C + Br
Broken: C-Br in CC(CBr)CN(C)C 302.6, Cl-H in Cl 431.1
Formed: C-Cl in CC(CCl)CN(C)C 359.1, Br-H in Br 364.7
ΔH = 733.7 - 723.8 = 9.9 kJ/mol

CC(CC#N)CC(N)=O + C → CC + N#CCCCC(N)=O
Broken: C-C in CC(CC#N)CC(N)=O 381.5, C-H in C 438.0
Formed: C-C in CC 376.5, C-H in N#CCCCC(N)=O 423.7
ΔH = 819.5 - 800.2 = 19.3 kJ/mol

CC(CC#N)CCN + BrBr → NCCBr + CC(Br)CC#N
Broken: C-C in CC(CC#N)CCN 377.4, Br-Br in BrBr 192.5
Formed: C-Br in NCCBr 302.4, C-Br in CC(Br)CC#N 295.5
ΔH = 569.9 - 597.9 = -28.0 kJ/mol